**Acidities, computed (isolated molecules, 298.15 K, machine-learned potential, ±0.6 kcal/mol)**

**N#Cc1cc(O)nc(CO)c1**

ion formed: atom | deprotonation enthalpy (kcal/mol)
- N#Cc1cc([O-])nc(CO)c1: O | 326.8
- N#Cc1cc(O)nc(C[O-])c1: O | 358.2

**NC(=O)c1cc(C(F)(F)F)cc(Cl)n1**

- [NH-]C(=O)c1cc(C(F)(F)F)cc(Cl)n1: N | 351.3